## Electron affinities of radicals, computed (isolated molecules, 298.15 K, from a machine-learned potential, ±0.5 kcal/mol)

{"radical": "C[N]c1c([N+](=O)[O-])ccnc1C(O)c1cncnn1", "anion": "C[N-]c1c([N+](=O)[O-])ccnc1C(O)c1cncnn1", "electron_affinity_kcal_per_mol": 77.9}
{"radical": "C[N]c1c[nH]c(CCl)n1", "anion": "C[N-]c1c[nH]c(CCl)n1", "electron_affinity_kcal_per_mol": 27.0}
{"radical": "CNC1=C[N]C(CCl)=N1", "anion": "CNc1c[n-]c(CCl)n1", "electron_affinity_kcal_per_mol": 50.5}
{"radical": "C[N]c1c[nH]cn1", "anion": "C[N-]c1c[nH]cn1", "electron_affinity_kcal_per_mol": 21.9}
{"radical": "CNC1=C[N]C=N1", "anion": "CNc1c[n-]cn1", "electron_affinity_kcal_per_mol": 43.0}